# Computed conformers (gas phase, atoms numbered as in the SMILES, hydrogens last, from a machine-learned potential, ±0.004 eV)

## CC(=O)C/C(=C\C(C)C)C1CC1

conformer	shape	energy above the lowest (eV)
1	C1-C2-C4-C5 -165°; C2-C4-C5-C6 -85°; C5-C6-C7-C8 112°; C4-C5-C10-C11 -81°	0.000
2	C1-C2-C4-C5 64°; C2-C4-C5-C6 74°; C5-C6-C7-C8 -115°; C4-C5-C10-C11 -156°	0.008
3	C1-C2-C4-C5 57°; C2-C4-C5-C6 66°; C5-C6-C7-C8 129°; C4-C5-C10-C11 162°	0.026
4	C1-C2-C4-C5 -72°; C2-C4-C5-C6 111°; C5-C6-C7-C8 113°; C4-C5-C10-C11 -146°	0.042

## CC(=O)C/C(=C\C=O)C1CC1

conformer	shape	energy above the lowest (eV)
1	C1-C2-C4-C5 -159°; C2-C4-C5-C6 73°; C5-C6-C7-O8 -7°; C4-C5-C9-C10 156°	0.000
2	C1-C2-C4-C5 155°; C2-C4-C5-C6 -79°; C5-C6-C7-O8 9°; C4-C5-C9-C10 88°	0.032
3	C1-C2-C4-C5 -85°; C2-C4-C5-C6 106°; C5-C6-C7-O8 -14°; C4-C5-C9-C10 -140°	0.041
4	C1-C2-C4-C5 -73°; C2-C4-C5-C6 105°; C5-C6-C7-O8 -16°; C4-C5-C9-C10 163°	0.049